Computed isomers of C6H11ClO (isolated molecules, 298.15 K, from a machine-learned potential, ±0.18 kcal/mol)

isomer: enthalpy above the lowest of these (kcal/mol)
C[C@H]1COCC[C@@H]1Cl: 0.0
C[C@H]1COCC[C@H]1Cl: 1.6